## Bond dissociation enthalpy by substituent (calculated, gas phase, 298.15 K, ±0.6 kcal/mol)

{"substituent": "tert-butyl", "molecule": "CC(C)(C)CNC(=O)C(N)C(N)=O", "product": "CC(C)(C)CNC(=O)[C](N)C(N)=O + [H]", "bond_dissociation_enthalpy_kcal_per_mol": 79.9}
{"substituent": "mercapto", "molecule": "NC(=O)C(N)C(=O)NCS", "product": "N[C](C(N)=O)C(=O)NCS + [H]", "bond_dissociation_enthalpy_kcal_per_mol": 79.4}
{"substituent": "hydroxy", "molecule": "NC(=O)C(N)C(=O)NCO", "product": "N[C](C(N)=O)C(=O)NCO + [H]", "bond_dissociation_enthalpy_kcal_per_mol": 78.9}
{"substituent": "acetyl", "molecule": "CC(=O)CNC(=O)C(N)C(N)=O", "product": "CC(=O)CNC(=O)[C](N)C(N)=O + [H]", "bond_dissociation_enthalpy_kcal_per_mol": 78.7}
{"substituent": "benzyl", "molecule": "NC(=O)C(N)C(=O)NCCc1ccccc1", "product": "N[C](C(N)=O)C(=O)NCCc1ccccc1 + [H]", "bond_dissociation_enthalpy_kcal_per_mol": 79.9}
{"substituent": "chloro", "molecule": "NC(=O)C(N)C(=O)NCCl", "product": "N[C](C(N)=O)C(=O)NCCl + [H]", "bond_dissociation_enthalpy_kcal_per_mol": 79.0}
{"substituent": "cyano", "molecule": "N#CCNC(=O)C(N)C(N)=O", "product": "N#CCNC(=O)[C](N)C(N)=O + [H]", "bond_dissociation_enthalpy_kcal_per_mol": 79.0}
{"substituent": "methylthio", "molecule": "CSCNC(=O)C(N)C(N)=O", "product": "CSCNC(=O)[C](N)C(N)=O + [H]", "bond_dissociation_enthalpy_kcal_per_mol": 79.8}

{"substituent": "methyl", "molecule": "CCOC(=O)NCN", "product": "CCOC([NH])=O + [CH2]N", "bond_dissociation_enthalpy_kcal_per_mol": 92.7}
{"substituent": "methoxycarbonyl", "molecule": "COC(=O)COC(=O)NCN", "product": "COC(=O)COC([NH])=O + [CH2]N", "bond_dissociation_enthalpy_kcal_per_mol": 92.6}
{"substituent": "H", "molecule": "COC(=O)NCN", "product": "COC([NH])=O + [CH2]N", "bond_dissociation_enthalpy_kcal_per_mol": 92.8}
{"substituent": "acetyl", "molecule": "CC(=O)COC(=O)NCN", "product": "CC(=O)COC([NH])=O + [CH2]N", "bond_dissociation_enthalpy_kcal_per_mol": 93.6}
{"substituent": "acetamido", "molecule": "CC(=O)NCOC(=O)NCN", "product": "CC(=O)NCOC([NH])=O + [CH2]N", "bond_dissociation_enthalpy_kcal_per_mol": 94.0}
{"substituent": "carboxy", "molecule": "NCNC(=O)OCC(=O)O", "product": "[CH2]N + [NH]C(=O)OCC(=O)O", "bond_dissociation_enthalpy_kcal_per_mol": 93.4}
{"substituent": "hydroxy", "molecule": "NCNC(=O)OCO", "product": "[CH2]N + [NH]C(=O)OCO", "bond_dissociation_enthalpy_kcal_per_mol": 94.1}
{"substituent": "tert-butyl", "molecule": "CC(C)(C)COC(=O)NCN", "product": "CC(C)(C)COC([NH])=O + [CH2]N", "bond_dissociation_enthalpy_kcal_per_mol": 92.5}

{"substituent": "propargyl", "molecule": "C#CCC(C#N)Cc1ccncc1", "product": "C#CC[CH]Cc1ccncc1 + [C]#N", "bond_dissociation_enthalpy_kcal_per_mol": 119.4}
{"substituent": "cyclobutyl", "molecule": "N#CC(Cc1ccncc1)C1CCC1", "product": "[C]#N + [CH](Cc1ccncc1)C1CCC1", "bond_dissociation_enthalpy_kcal_per_mol": 119.5}
{"substituent": "propynyl", "molecule": "CC#CC(C#N)Cc1ccncc1", "product": "CC#C[CH]Cc1ccncc1 + [C]#N", "bond_dissociation_enthalpy_kcal_per_mol": 105.1}
{"substituent": "carbamoyl", "molecule": "N#CC(Cc1ccncc1)C(N)=O", "product": "[C]#N + NC(=O)[CH]Cc1ccncc1", "bond_dissociation_enthalpy_kcal_per_mol": 113.4}
{"substituent": "amino", "molecule": "N#CC(N)Cc1ccncc1", "product": "[C]#N + N[CH]Cc1ccncc1", "bond_dissociation_enthalpy_kcal_per_mol": 111.9}
{"substituent": "H", "molecule": "N#CCCc1ccncc1", "product": "[C]#N + [CH2]Cc1ccncc1", "bond_dissociation_enthalpy_kcal_per_mol": 120.7}